Computed conformers (isolated molecules, atoms numbered as in the SMILES, hydrogens last, from a machine-learned potential, ±0.1 kcal/mol)

CP(C)[C@@H]1C[C@@H]([P@@](C)C/N=C/c2cc3nnccc3[nH]2)[C@@H](N)O1:

conformer,shape,ΔE (kcal/mol)
1,C1-P2-C4-C5 179°; C5-C6-P7-C8 -175°; C6-P7-C9-N10 -34°; P7-C9-N10-C11 117°; N10-C11-C12-C13 176°,0.00
2,C1-P2-C4-C5 -180°; C5-C6-P7-C8 -178°; C6-P7-C9-N10 -175°; P7-C9-N10-C11 112°; N10-C11-C12-C13 -179°,2.80
3,C1-P2-C4-C5 179°; C5-C6-P7-C8 -180°; C6-P7-C9-N10 -175°; P7-C9-N10-C11 113°; N10-C11-C12-C13 -180°,2.82
4,C1-P2-C4-C5 68°; C5-C6-P7-C8 -179°; C6-P7-C9-N10 -172°; P7-C9-N10-C11 -109°; N10-C11-C12-C13 178°,2.83
5,C1-P2-C4-C5 179°; C5-C6-P7-C8 75°; C6-P7-C9-N10 -62°; P7-C9-N10-C11 -115°; N10-C11-C12-C13 166°; hydrogen bond N20-H···N22 2.06 Å,2.94

CP(C)[C@@H]1C[C@@H]([P@](C)C/N=C/c2cc3nnccc3[nH]2)[C@@H](N)O1:

conformer,shape,ΔE (kcal/mol)
1,C1-P2-C4-C5 67°; C5-C6-P7-C8 -82°; C6-P7-C9-N10 43°; P7-C9-N10-C11 107°; N10-C11-C12-C13 -180°,0.00
2,C1-P2-C4-C5 174°; C5-C6-P7-C8 14°; C6-P7-C9-N10 32°; P7-C9-N10-C11 108°; N10-C11-C12-C13 179°,0.72
3,C1-P2-C4-C5 67°; C5-C6-P7-C8 -78°; C6-P7-C9-N10 170°; P7-C9-N10-C11 104°; N10-C11-C12-C13 180°,2.21
4,C1-P2-C4-C5 51°; C5-C6-P7-C8 -74°; C6-P7-C9-N10 42°; P7-C9-N10-C11 -111°; N10-C11-C12-C13 -178°,2.81
5,C1-P2-C4-C5 180°; C5-C6-P7-C8 176°; C6-P7-C9-N10 -55°; P7-C9-N10-C11 -91°; N10-C11-C12-C13 -177°,3.61

O=C(Cc1cccnc1[N+](=O)[O-])C1CCCCCC1:

conformer,shape,ΔE (kcal/mol)
1,O1-C2-C3-C4 -4°; C2-C3-C4-C5 120°; N8-C9-N10-O11 142°; O1-C2-C13-C14 -24°,0.00
2,O1-C2-C3-C4 -5°; C2-C3-C4-C5 121°; N8-C9-N10-O11 142°; O1-C2-C13-C14 100°,0.25
3,O1-C2-C3-C4 -94°; C2-C3-C4-C5 63°; N8-C9-N10-O11 57°; O1-C2-C13-C14 -109°,0.32
4,O1-C2-C3-C4 74°; C2-C3-C4-C5 -57°; N8-C9-N10-O11 -63°; O1-C2-C13-C14 -97°,1.25
5,O1-C2-C3-C4 -20°; C2-C3-C4-C5 68°; N8-C9-N10-O11 -127°; O1-C2-C13-C14 95°,1.38

O=C(O)c1c[nH]c2cc(S)ccc12:

conformer,shape,ΔE (kcal/mol)
1,O1-C2-O3-H14 0°; O1-C2-C4-C5 -179°; C8-C9-S10-H18 148°,0.00
2,O1-C2-O3-H14 0°; O1-C2-C4-C5 0°; C8-C9-S10-H18 -145°,0.47
3,O1-C2-O3-H14 171°; O1-C2-C4-C5 -18°; C8-C9-S10-H18 141°,6.54
4,O1-C2-O3-H14 -173°; O1-C2-C4-C5 -170°; C8-C9-S10-H18 152°,6.59

CC(C)/C=C/[C@@H](C=O)P(C)C:

conformer,shape,ΔE (kcal/mol)
1,C1-C2-C4-C5 -124°; C4-C5-C6-C7 141°; C5-C6-C7-O8 21°; C5-C6-P9-C10 -42°,0.00
2,C1-C2-C4-C5 -3°; C4-C5-C6-C7 142°; C5-C6-C7-O8 21°; C5-C6-P9-C10 -42°,0.15
3,C1-C2-C4-C5 120°; C4-C5-C6-C7 128°; C5-C6-C7-O8 -143°; C5-C6-P9-C10 68°,0.34
4,C1-C2-C4-C5 -122°; C4-C5-C6-C7 128°; C5-C6-C7-O8 -143°; C5-C6-P9-C10 68°,0.55